Reaction energies (calculated, isolated molecules, 298.15 K, ±0.02 eV)

reaction: type | reaction enthalpy (eV)
NCC#CCCO -> NCC#CCC=O + [H][H]: loss of hydrogen from the alcohol | 0.834
NCC#CCN + C -> CC#CCN + CN: exchange of groups with methane | 0.130